Bonds broken and formed (calculated, isolated molecules, 298.15 K, bond dissociation enthalpies in kcal/mol, from a machine-learned potential, ±0.6 kcal/mol)

O=C(C=CCBr)CC1CC1 + C -> CCC1CC1 + O=CC=CCBr; broken C-C in O=C(C=CCBr)CC1CC1 80.7, C-H in C 104.7; formed C-C in CCC1CC1 86.7, C-H in O=CC=CCBr 90.6; ΔH 185.4 - 177.3 = 8.1 kcal/mol

O=C(C=CCBr)CCc1ccccc1 + OO -> O=C(C=CO)CCc1ccccc1 + OCBr; broken C-C in O=C(C=CCBr)CCc1ccccc1 100.6, O-O in OO 50.1; formed C-O in O=C(C=CO)CCc1ccccc1 119.5, C-O in OCBr 95.0; ΔH 150.7 - 214.5 = -63.8 kcal/mol